## Enthalpies of isomers of C13H16N2O2S (computed, isolated molecules, 298.15 K, ±1.2 kJ/mol)

isomer,ΔH relative to the lowest isomer listed (kJ/mol)
O=C(N[C@H]1C[C@H]2CCCS[C@H]2O1)c1ccccn1,0.0
O=C(N[C@H]1C[C@@H]2CCCS[C@H]2O1)c1ccccn1,9.6
O=C(N[C@H]1C[C@H]2CCCS[C@@H]2O1)c1ccccn1,10.8
O=C(N[C@H]1C[C@@H]2CCCS[C@@H]2O1)c1ccccn1,11.6